## Reaction enthalpies from bond strengths (computed, isolated molecules, 298.15 K, bond dissociation enthalpies in kcal/mol, machine-learned potential, ±0.4 kcal/mol)

OCC1CO1 (hydroxymethyloxirane) + F (hydrogen fluoride) -> OC(F)C1CO1 + [H][H] (hydrogen); broken C-H in OCC1CO1 (hydroxymethyloxirane) 92.6, F-H in F (hydrogen fluoride) 136.3; formed C-F in OC(F)C1CO1 114.6, H-H in [H][H] (hydrogen) 104.1; ΔH 228.9 - 218.7 = 10.2 kcal/mol

OCCF + ClCl (chlorine) -> OCCl + FCCl; broken C-C in OCCF 89.6, Cl-Cl in ClCl (chlorine) 57.8; formed C-Cl in OCCl 83.2, C-Cl in FCCl 84.9; ΔH 147.4 - 168.1 = -20.7 kcal/mol

OCF + [H][H] (hydrogen) -> CO (methanol) + F (hydrogen fluoride); broken C-F in OCF 116.6, H-H in [H][H] (hydrogen) 104.1; formed C-H in CO (methanol) 96.0, F-H in F (hydrogen fluoride) 136.3; ΔH 220.7 - 232.3 = -11.6 kcal/mol

OCS + [H][H] (hydrogen) -> O (water) + CS (methanethiol); broken O-C in OCS 89.1, H-H in [H][H] (hydrogen) 104.1; formed O-H in O (water) 118.6, C-H in CS (methanethiol) 94.8; ΔH 193.2 - 213.4 = -20.2 kcal/mol